Calculated isomers of C7H11NO4 (isolated molecules, 298.15 K, from a machine-learned potential, ±0.01 eV)

isomer,relative enthalpy (eV)
COC(=O)C/N=C/COC(C)=O,0.000
COC(=O)C/N=C\COC(C)=O,0.090